# Computed electron affinities of radicals (gas phase, 298.15 K, ±0.4 kcal/mol)

radical: anion; electron affinity (kcal/mol)
C#CC1=CC=C[N]1: C#Cc1ccc[n-]1; 56.5
[C]#Cc1ccc[nH]1: [C-]#Cc1ccc[nH]1; 64.1